Isomers, computed (isolated molecules, 298.15 K)

**C14H21FN4O3 (±1.3 kJ/mol)**

isomer: ΔH relative to the lowest isomer listed (kJ/mol)
- CC(=O)N[C@]1(N(C)c2cocn2)C[C@H]2[C@H](OCC[C@@H]2F)[C@@H]1N: 0.0
- CC(=O)N[C@]1(N(C)c2cocn2)C[C@H]2[C@H](OCC[C@H]2F)[C@H]1N: 26.3
- CC(=O)N[C@]1(N(C)c2cocn2)C[C@H]2[C@@H](OCC[C@H]2F)[C@H]1N: 29.4
- CC(=O)N[C@]1(N(C)c2cocn2)C[C@H]2[C@@H](OCC[C@@H]2F)[C@H]1N: 40.4

**C15H13N (±3 kJ/mol)**

- Cc1ccc(-c2cccc(CC#N)c2)cc1: 0.0
- N#CCCc1cccc(-c2ccccc2)c1: 1.9
- N#Cc1cccc(CCc2ccccc2)c1: 9.3
- N#C[C@H](Cc1ccccc1)c1ccccc1: 18.4
- CC#Cc1cccnc1-c1ccc(C)cc1: 139.8
- CC#Cc1cccc(Cc2ccncc2)c1: 155.5
- C#Cc1cccc(NCc2ccccc2)c1: 177.2
- C#CCNc1cccc(-c2ccccc2)c1: 182.7

**C10H14OS (±0.9 kJ/mol)**

- CC(C)C/C(O)=C/c1cccs1: 0.0
- CC(C)C/C(O)=C\c1cccs1: 11.7

**C6H4BrNO (±0.8 kJ/mol)**

- C=C/C=C(\Br)C(=O)C#N: 0.0
- C=C/C=C(/Br)C(=O)C#N: 18.4

**C6H16N3OP (±2 kJ/mol)**

- CP(C)CNC(=O)[C@H](N)CN: 0.0
- CP(C)[C@H]1CNCO[C@@H]1NN: 176.8

**C11H9NO3 (±1 kJ/mol)**

- N#Cc1ccc(/C(O)=C/C(=O)CO)cc1: 0.0
- N#Cc1ccc(/C(O)=C\C(=O)CO)cc1: 50.9

**C8H8 (±1.5 kJ/mol)**

- C#C/C=C\C=C\C=C: 0.0
- C#CCC#CC(=C)C: 84.7
- C#CCC=C=CC=C: 85.8

**C14H20 (±1 kJ/mol)**

- CC[C@H]1CC[C@@H](Cc2ccccc2)C1: 0.0
- CC[C@H]1CC[C@H](Cc2ccccc2)C1: 1.0